# Deprotonation enthalpies, computed (gas phase, 298.15 K, ±0.5 kcal/mol)

## SC1CCCC2CCC12

{"ion_formed": "[S-]C1CCCC2CCC12", "atom": "S", "deprotonation_enthalpy_kcal_per_mol": 352.5}

## SC1CCCCCC1

{"ion_formed": "[S-]C1CCCCCC1", "atom": "S", "deprotonation_enthalpy_kcal_per_mol": 352.3}

## SC1CCCCCCC1

{"ion_formed": "[S-]C1CCCCCCC1", "atom": "S", "deprotonation_enthalpy_kcal_per_mol": 352.3}